# Enthalpies of homolysis of CSCCC(Br)S(C)=O (computed, gas phase, 298.15 K, from a machine-learned potential, ±0.02 eV)

| bond | radicals formed | enthalpy of homolysis (eV) |
| --- | --- | --- |
| C-S | [CH3] + CS(=O)C(Br)CC[S] | 3.235 |
| C-S | C[S] + [CH2]CC(Br)S(C)=O | 3.230 |
| C-C | [CH2]SC + [CH2]C(Br)S(C)=O | 3.590 |
| C-C | [CH2]CSC + CS(=O)[CH]Br | 3.919 |
| C-Br | CSCC[CH]S(C)=O + [Br] | 3.000 |
| C-S | CSCC[CH]Br + C[S]=O | 2.309 |
| C-S | CSCCC(Br)[S]=O + [CH3] | 2.400 |
| C-H | [CH2]SCCC(Br)S(C)=O + [H] | 4.129 |
| C-H | CS[CH]CC(Br)S(C)=O + [H] | 4.035 |
| C-H | CSC[CH]C(Br)S(C)=O + [H] | 4.211 |
| C-H | CSCC[C](Br)S(C)=O + [H] | 4.118 |
| C-H | [CH2]S(=O)C(Br)CCSC + [H] | 4.408 |